Reaction enthalpies from bond strengths (computed, gas phase, 298.15 K, bond dissociation enthalpies in kJ/mol, machine-learned potential, ±2 kJ/mol)

CC(=O)n1ccnn1 + O -> On1ccnn1 + CC=O
Broken: N-C in CC(=O)n1ccnn1 403.5, O-H in O 496.4
Formed: N-O in On1ccnn1 282.4, C-H in CC=O 372.9
ΔH = 899.9 - 655.3 = 244.6 kJ/mol